(AgAu)5 clusters (from a machine-learned potential, ±0.05 eV), calculated

{"isomer": "A", "shape": "compact", "neighbours per atom": "4.8", "relative energy (eV)": "0.0"}
{"isomer": "B", "shape": "compact", "neighbours per atom": "4.8", "relative energy (eV)": "0.0"}
{"isomer": "C", "shape": "compact", "neighbours per atom": "4.8", "relative energy (eV)": "0.1"}
{"isomer": "D", "shape": "compact", "neighbours per atom": "4.8", "relative energy (eV)": "0.1"}
{"isomer": "E", "shape": "compact", "neighbours per atom": "4.8", "relative energy (eV)": "0.1"}
{"isomer": "F", "shape": "compact", "neighbours per atom": "4.8", "relative energy (eV)": "0.1"}

Isomer A (Å):
Ag 0.080 1.851 -1.144
Au 0.005 2.484 1.539
Au -1.352 -0.432 -1.816
Au -0.230 -2.264 -3.509
Ag 1.136 -1.773 -1.245
Ag 0.802 0.221 -3.289
Ag 0.917 0.028 0.914
Ag -1.810 0.770 0.527
Au 2.542 0.571 -1.211
Au -0.949 -1.887 0.492

Neighbours:
Ag: 2 with 3 Ag and 3 Au, 2 with 2 Ag and 3 Au, 1 with 2 Ag and 4 Au
Au: 1 with 3 Ag, 1 with 4 Ag and 2 Au, 1 with 2 Ag and 1 Au, 1 with 4 Ag, 1 with 3 Ag and 1 Au

Isomer B (Å):
atom,x,y,z
Au,-0.811,-2.607,0.964
Ag,-1.411,0.027,0.677
Au,-1.000,1.209,-1.733
Ag,-0.427,-1.428,-1.453
Ag,-3.653,0.968,-0.953
Au,-4.082,-0.288,1.308
Au,-2.196,-3.078,-2.789
Ag,-3.033,-1.947,-0.513
Au,-3.262,2.050,-3.336
Ag,-2.661,-0.520,-3.126

Neighbours:
Ag: 4 with 3 Ag and 3 Au, 1 with 4 Ag and 3 Au
Au: 3 with 3 Ag, 1 with 4 Ag and 1 Au, 1 with 2 Ag and 1 Au

Isomer C (Å):
atom,x,y,z
Au,-4.113,3.518,-1.497
Ag,-2.149,0.234,-0.634
Au,-0.738,1.055,-2.867
Ag,-0.472,2.507,-0.587
Ag,-1.802,3.552,-2.873
Au,-1.781,4.861,-0.519
Au,-4.123,-1.144,-1.903
Ag,-3.490,1.289,-2.948
Au,-2.830,2.514,0.706
Ag,-4.809,1.068,-0.501

Neighbours:
Ag: 3 with 2 Ag and 3 Au, 2 with 3 Ag and 3 Au
Au: 2 with 3 Ag and 2 Au, 1 with 4 Ag, 1 with 2 Ag and 2 Au, 1 with 3 Ag


(AgCl)2 clusters (±0.05 eV)

| isomer | shape | neighbours per atom | relative energy (eV) |
| --- | --- | --- | --- |
| A | flat | 2.0 | 0.0 |
| B | flat | 1.5 | 3.4 |
| C | flat | 1.5 | 3.9 |

Isomer A (Å):
Cl (1.18, -1.47, 3.90); Cl (0.06, 0.13, 0.30); Ag (0.57, 0.60, 2.68); Ag (0.67, -1.93, 1.52)

Neighbours:
Ag: 2 with 2 Cl
Cl: 2 with 2 Ag

Isomer B (Å):
4
Ag2Cl2
Cl      0.186      1.176     -1.177
Cl     -0.656      2.599     -2.963
Ag      0.392      0.782      1.264
Ag      1.428     -0.876     -0.538

Neighbours:
Ag: 2 with 1 Cl
Cl: 1 with 2 Ag and 1 Cl, 1 with 1 Cl

Isomer C (Å):
Ag (-3.19, -0.11, 1.05); Cl (1.80, 0.70, -0.17); Cl (2.58, -0.83, -1.18); Ag (-0.77, 0.12, 0.38)

Neighbours:
Ag: 1 with 1 Ag, 1 with 1 Ag and 1 Cl
Cl: 1 with 1 Ag and 1 Cl, 1 with 1 Cl


(AgF)6 clusters (±0.5 kcal/mol)

| isomer | shape | neighbours per atom | relative energy (kcal/mol) |
| --- | --- | --- | --- |
| A | flat | 2.0 | 0 |
| B | compact | 2.7 | 3 |
| C | compact | 2.5 | 5 |

Isomer A (Å):
atom,x,y,z
F,-0.709,3.819,-0.563
F,-0.450,-2.982,1.628
Ag,-0.107,2.461,0.869
Ag,-3.222,0.558,-4.301
F,-2.613,-4.160,-1.678
Ag,0.033,-1.006,1.973
Ag,-1.721,3.235,-2.264
F,-3.669,-1.437,-4.589
F,0.449,0.999,2.215
F,-2.725,2.523,-3.920
Ag,-3.165,-2.847,-3.170
Ag,-1.533,-3.627,-0.004

Neighbours:
Ag: 6 with 2 F
F: 6 with 2 Ag

Isomer B (Å):
Ag 0.326 0.946 -1.982
F 1.017 1.460 2.284
F 2.358 1.422 -1.512
Ag -2.627 -0.116 -0.568
Ag 0.297 -1.455 -0.242
F -1.517 -0.565 1.342
Ag -0.407 1.821 0.772
F 1.693 -1.429 1.368
F -0.948 -0.982 -1.907
Ag 0.144 -0.584 2.867
Ag 2.300 0.614 0.467
F -1.602 1.903 -0.964

Neighbours:
Ag: 4 with 3 F, 2 with 2 F
F: 4 with 3 Ag, 2 with 2 Ag

Isomer C (Å):
Ag (-2.27, -0.57, -1.15); Ag (-1.53, -2.40, 1.32); Ag (0.41, 0.55, -2.52); F (-2.91, -2.34, -0.25); F (2.50, 0.25, -2.39); F (0.03, -0.47, -0.16); Ag (2.34, 0.63, -0.31); Ag (-0.42, 1.79, 0.10); Ag (0.70, -0.37, 2.26); F (-1.52, 1.35, -1.85); F (-0.17, -2.16, 2.89); F (1.40, 1.53, 1.46)

Neighbours:
Ag: 3 with 3 F, 3 with 2 F
F: 3 with 2 Ag, 3 with 3 Ag


(BeO)5 clusters (from a machine-learned potential, ±0.5 kcal/mol)

isomer  shape      neighbours per atom  relative energy (kcal/mol)
A       flat       2.0                  0
B       compact    2.8                  38
C       compact    2.6                  49
D       compact    2.6                  51
E       compact    2.2                  70
F       flat       2.2                  125
G       flattened  2.4                  126

Isomer A (Å):
10
Be5O5
Be      0.429     -2.462     -1.557
O      -0.469     -1.964     -2.551
O       1.333     -0.389      1.351
Be      0.533      0.731      0.967
O      -1.470      0.650     -2.134
Be      1.421     -1.597      0.594
Be     -1.008      1.306     -0.950
O      -0.351      1.618      0.279
O       1.259     -2.608     -0.403
Be     -1.075     -0.670     -2.510

Neighbours:
Be: 5 with 2 O
O: 5 with 2 Be

Isomer B (Å):
Be 0.918 -1.018 -1.250
O -0.315 -1.949 -0.954
O 1.795 -1.380 0.075
O 0.235 0.398 -1.291
Be 2.261 -0.116 0.695
Be -0.880 -0.527 -0.687
Be 0.408 0.794 0.279
O -0.610 -0.341 0.849
O 1.715 1.160 0.921
Be 0.235 -1.616 0.482

Neighbours:
Be: 4 with 3 O, 1 with 2 O
O: 4 with 3 Be, 1 with 2 Be

Isomer C (Å):
O 1.318 0.641 -1.440
Be 0.248 1.566 -0.672
O -0.973 -0.988 1.167
O -1.084 0.751 -1.062
Be -0.846 0.343 0.556
O 0.462 1.293 0.769
Be 0.004 0.082 -1.788
O 1.736 -1.116 0.737
Be 1.551 0.231 0.177
Be 0.408 -1.391 1.219

Neighbours:
Be: 3 with 3 O, 2 with 2 O
O: 3 with 3 Be, 2 with 2 Be


(CdS)4 clusters (±0.5 kcal/mol)

| isomer | shape | neighbours per atom | relative energy (kcal/mol) |
| --- | --- | --- | --- |
| A | flat | 2.0 | 0 |
| B | round | 3.0 | 17 |
| C | flattened | 2.0 | 38 |
| D | flattened | 1.8 | 40 |
| E | compact | 2.0 | 41 |
| F | flattened | 2.0 | 43 |

Isomer A (Å):
Cd 1.147 0.382 -2.552
Cd 0.224 -1.598 0.003
S -0.251 -1.214 2.248
Cd 1.046 3.052 -0.515
S 1.559 2.663 -2.750
Cd 0.113 1.074 2.036
S 0.714 -1.885 -2.253
S 0.506 3.346 1.729

Neighbours:
Cd: 4 with 2 S
S: 4 with 2 Cd

Isomer B (Å):
8
Cd4S4
Cd      0.084      0.146      0.267
S      -0.446      0.018      2.746
S      -0.220      2.605     -0.280
Cd     -0.109      2.485      2.253
S       2.601     -0.174      0.181
Cd      2.068      0.343      2.609
Cd      2.242      2.337      0.275
S       2.350      2.860      2.757

Neighbours:
Cd: 4 with 3 S
S: 4 with 3 Cd

Isomer C (Å):
Cd (0.12, -1.38, -2.40); S (1.58, 3.30, -0.47); Cd (-1.23, -0.64, -0.29); S (1.85, -0.99, -3.99); S (-1.84, 0.82, 1.46); S (3.08, -0.74, -2.27); Cd (2.37, 1.34, -1.45); Cd (-0.16, 2.19, 0.62)

Neighbours:
Cd: 3 with 2 S, 1 with 1 S
S: 2 with 2 Cd, 1 with 1 Cd and 1 S, 1 with 2 Cd and 1 S


(KF)8 clusters (machine-learned potential, ±0.5 kcal/mol)

isomer,shape,neighbours per atom,relative energy (kcal/mol)
A,long,3.5,0
B,compact,3.5,7
C,compact,3.2,8
D,compact,3.5,11
E,compact,3.0,12
F,compact,3.6,14
G,compact,3.5,15

Isomer A (Å):
16
K8F8
K       0.060      0.051      0.219
F       0.074      0.056      2.704
K       0.008     -0.011      5.232
F       0.146      0.126      7.725
F       0.109      2.500      0.239
K      -0.009      2.635      2.733
F       0.063      2.569      5.261
K       0.071      2.574      7.746
F       2.508      0.134      0.232
K       2.654      0.004      2.725
F       2.588      0.072      5.254
K       2.595      0.071      7.740
K       2.557      2.583      0.206
F       2.570      2.584      2.692
K       2.643      2.651      5.222
F       2.520      2.519      7.716

Neighbours:
F: 4 with 4 K, 4 with 3 K
K: 4 with 3 F, 4 with 4 F

Isomer B (Å):
16
K8F8
F       0.779     -2.410     -0.721
F       0.219      0.289     -2.783
K      -1.209      2.011      2.392
F      -1.532      0.260      0.546
F      -2.634     -3.063     -0.516
K       0.748     -0.969      1.543
F      -0.854     -2.793      2.281
K      -2.860     -1.719      1.492
K       0.039      1.903     -0.914
K      -0.600     -4.187      0.308
K       2.279      2.397      1.860
F       2.154      0.742      0.027
K       2.215     -0.791     -1.899
K      -1.343     -1.281     -1.675
F       0.205      3.442      1.034
F       0.817      0.971      3.175

Neighbours:
F: 5 with 3 K, 2 with 4 K, 1 with 5 K
K: 5 with 3 F, 2 with 4 F, 1 with 5 F

Isomer C (Å):
F -1.853 -2.952 1.792
K 0.527 -2.990 2.540
F -0.749 2.780 -2.495
F -0.774 -2.083 -2.052
K 1.617 -2.030 -1.456
F 1.113 -3.695 0.269
F -1.608 1.248 0.522
K -1.062 0.377 -1.845
K -1.279 -3.827 -0.424
F 1.008 3.560 0.253
F 0.351 -0.570 2.799
K -2.036 -0.541 2.188
K -1.374 3.600 -0.280
F 1.507 0.434 -1.195
K 0.953 1.234 1.195
K 1.638 2.797 -1.981

Neighbours:
F: 6 with 3 K, 2 with 4 K
K: 6 with 3 F, 2 with 4 F